Isomers, computed (isolated molecules, 298.15 K):

C5H8BrN4OP (±0.5 kcal/mol):

isomer: enthalpy above the lowest of these (kcal/mol)
CP(C)n1c(Br)nnc1/C=N\O: 0.0
C[P@@](C/C=N\O)c1nnc(Br)[nH]1: 3.5

C10H17NO2 (±0.2 kcal/mol):

C=C[C@@H](C[C@H](C=C)OC)NC(C)=O: 0.0
C=C[C@H](C[C@H](C=C)NC(C)=O)OC: 0.7

C17H29NO2S (±0.9 kcal/mol):

C[C@@]1(OC(=O)C2CCCCC2)CCC[C@@H]2SC[C@H](N)[C@H]2C1: 0.0
CCOc1c([C@@H](CC)CO)ccc(C(C)(C)CN)c1SC: 35.3
C[C@@]12CCCCC[C@@H]1[C@@H](/N=C/[C@H]1CC[C@H](S(C)(=O)=O)C1)C2: 44.3

C9H15BN6O3 (±0.3 kcal/mol):

CC(=O)N[C@@H]1CN[C@](/C=N/c2cc[nH]n2)(B(O)O)N1: 0.0
CC(=O)N[C@@H]1CN[C@@](/C=N/c2cc[nH]n2)(B(O)O)N1: 2.1
CC(=O)N[C@@H]1CN[C@](/C=N\c2cc[nH]n2)(B(O)O)N1: 4.0
CC(=O)N[C@@H]1CN[C@@](/C=N\c2cc[nH]n2)(B(O)O)N1: 9.2

C12H15NO2 (±0.7 kcal/mol):

CC(=O)O[C@@H]1CCN(c2ccccc2)C1: 0.0
O=C(O)[C@@H](Nc1ccccc1)C1CCC1: 10.2
C=CCOC(=O)[C@@H](N)Cc1ccccc1: 13.3
C=C[C@@H](N)C(=O)OCCc1ccccc1: 13.8
N[C@@H](C(=O)OCC1CC1)c1ccccc1: 20.2
N[C@@H](C(=O)OCc1ccccc1)C1CC1: 20.2

C13H18O2Si (±0.3 kcal/mol):

C[Si](C)(C)/C(O)=C/C(=O)Cc1ccccc1: 0.0
C[Si](C)(C)/C(O)=C\C(=O)Cc1ccccc1: 7.6